**Tautomeric equilibria, calculated (isolated molecules, 298.15 K, from a machine-learned potential, ±1.9 kJ/mol)**

tautomer A	tautomer B	ΔH (A to B) (kJ/mol)	ΔG (A to B) (kJ/mol)	B at equilibrium (%)
OC(O)=C1CCCC(S)O1	O=C(O)C1CCCC(S)O1	-95	-92	>99